## Enthalpies of isomers, computed (isolated molecules, 298.15 K)

### C3H4F4O (±0.4 kcal/mol)

{"isomer": "FCOCC(F)(F)F", "enthalpy_above_the_lowest_of_these_kcal_per_mol": 15.3}
{"isomer": "FCCOC(F)(F)F", "enthalpy_above_the_lowest_of_these_kcal_per_mol": 10.8}
{"isomer": "C[C@H](F)OC(F)(F)F", "enthalpy_above_the_lowest_of_these_kcal_per_mol": 0.8}
{"isomer": "O[C@H](F)CC(F)(F)F", "enthalpy_above_the_lowest_of_these_kcal_per_mol": 0.0}

### C6H6F3NO3 (±0.2 kcal/mol)

{"isomer": "CC(=O)CC(=O)/N=C\\OC(F)(F)F", "enthalpy_above_the_lowest_of_these_kcal_per_mol": 1.9}
{"isomer": "CC(=O)CC(=O)/N=C/OC(F)(F)F", "enthalpy_above_the_lowest_of_these_kcal_per_mol": 0.0}

### C7H13NO (±0.19 kcal/mol)

{"isomer": "CC/C=C(\\C)NC(C)=O", "enthalpy_above_the_lowest_of_these_kcal_per_mol": 0.6}
{"isomer": "CC/C=C(/C)NC(C)=O", "enthalpy_above_the_lowest_of_these_kcal_per_mol": 0.0}

### C10H13NO3 (±0.2 kcal/mol)

{"isomer": "CC(=O)N[C@@H]1C=C[C@@H](OC(C)=O)C=C1", "enthalpy_above_the_lowest_of_these_kcal_per_mol": 0.3}
{"isomer": "CC(=O)N[C@@H]1C=C[C@H](OC(C)=O)C=C1", "enthalpy_above_the_lowest_of_these_kcal_per_mol": 0.0}

### C5H9NO (±0.17 kcal/mol)

{"isomer": "C=CCN/C=C/O", "enthalpy_above_the_lowest_of_these_kcal_per_mol": 2.7}
{"isomer": "C=CCN/C=C\\O", "enthalpy_above_the_lowest_of_these_kcal_per_mol": 0.0}

### C5H11NSi (±0.17 kcal/mol)

{"isomer": "C=CC[N@]1C[C@@H]1[SiH3]", "enthalpy_above_the_lowest_of_these_kcal_per_mol": 2.0}
{"isomer": "C=CC[N@]1C[C@H]1[SiH3]", "enthalpy_above_the_lowest_of_these_kcal_per_mol": 0.0}